# Geometry and vibrations of O=C(C/C=C/[C@@H]1SCC[C@@H]2CCNCC[C@H]21)c1nnc(F)[nH]1, C15H21FN4OS, computed (gas phase, Å, at the energy minimum)

43
O=C(C/C=C/[C@@H]1SCC[C@@H]2CCNCC[C@H]21)c1nnc(F)[nH]1 C15H21FN4OS
C 3.77 -1.38 0.21
H -0.63 1.56 0.80
C 4.13 -0.86 -1.12
C -0.08 1.21 -1.23
C 1.39 1.19 -0.97
C -3.50 -0.82 1.45
H -2.64 3.61 -2.37
H -0.36 -1.22 -0.41
H -4.08 1.19 1.15
H -2.68 3.00 0.04
H -2.44 1.91 -2.80
F 3.48 -3.90 2.45
H -2.69 0.10 -0.90
N 3.28 -0.73 1.23
C 2.29 0.62 -1.75
S -0.46 2.87 -1.86
N -2.42 -1.74 1.13
H -2.54 1.04 1.96
N 3.10 -1.63 2.27
H 0.68 -0.44 0.77
C 3.76 0.57 -1.42
H 1.71 1.69 -0.06
H -3.80 -0.88 2.50
H 3.96 1.19 -0.55
H 1.98 0.11 -2.66
H -0.51 -2.18 1.82
C -2.41 0.88 -0.18
N 3.93 -2.70 0.53
C -3.14 0.63 1.15
O 4.63 -1.62 -1.92
C -2.24 2.65 -2.03
H -1.14 -0.69 2.49
H -4.37 -1.11 0.85
H -0.31 0.50 -2.03
C 3.49 -2.77 1.80
H -3.96 2.19 -0.84
H 4.37 0.89 -2.26
C -1.10 -1.30 1.57
C -2.88 2.23 -0.71
C -0.88 0.82 0.03
H -2.62 -2.65 1.51
H 4.29 -3.43 -0.07
C -0.36 -0.56 0.46

Frequencies (harmonic, cm-1): 12, 22, 38, 48, 60, 86, 97, 109, 144, 151, 177, 198, 229, 240, 269, 283, 301, 322, 325, 343, 360, 386, 403, 419, 441, 479, 488, 506, 543, 544, 576, 580, 627, 665, 708, 711, 728, 730, 752, 794, 821, 832, 865, 867, 911, 920, 942, 945, 966, 994, 1002, 1010, 1036, 1044, 1050, 1058, 1075, 1083, 1098, 1101, 1112, 1120, 1136, 1159, 1171, 1179, 1193, 1213, 1221, 1236, 1253, 1275, 1276, 1279, 1298, 1312, 1316, 1324, 1328, 1336, 1348, 1370, 1378, 1391, 1393, 1400, 1404, 1426, 1453, 1470, 1470, 1478, 1480, 1485, 1502, 1509, 1521, 1523, 1532, 1624, 1712, 1744, 2956, 2979, 2991, 3008, 3013, 3015, 3024, 3032, 3033, 3045, 3062, 3068, 3070, 3074, 3079, 3101, 3130, 3140, 3152, 3554, 3651
Zero-point energy: 224.5 kcal/mol
Entropy at 298.15 K (vibrations below 60 cm^-1 counted as 60): 617.6 J/(mol K)
Rotational constants (GHz): 0.360, 0.162, 0.119